Reaction enthalpies from bond strengths, computed (gas phase, 298.15 K, bond dissociation enthalpies in kcal/mol, ±0.5 kcal/mol)

CCC1CC(C)C1 + water (O) -> CCC1CC(O)C1 + methane (C): ΔH 7.1 kcal/mol
  broken: C-C in CCC1CC(C)C1 90.5, O-H in water (O) 118.6
  formed: C-O in CCC1CC(O)C1 97.3, C-H in methane (C) 104.7